**Reaction enthalpies from bond strengths (calculated, gas phase, 298.15 K, bond dissociation enthalpies in kJ/mol, machine-learned potential, ±2 kJ/mol)**

CCS(=O)(=O)NCN + Cl (hydrogen chloride) -> CCl (chloromethane) + CS(=O)(=O)NCN; broken C-C in CCS(=O)(=O)NCN 396.7, Cl-H in Cl (hydrogen chloride) 431.1; formed C-Cl in CCl (chloromethane) 349.7, C-H in CS(=O)(=O)NCN 442.3; ΔH 827.8 - 792.0 = 35.8 kJ/mol

Nc1cocc1F + S (hydrogen sulfide) -> NS + Fc1ccoc1; broken N-C in Nc1cocc1F 452.5, S-H in S (hydrogen sulfide) 380.5; formed N-S in NS 278.6, C-H in Fc1ccoc1 508.4; ΔH 833.0 - 787.0 = 46.0 kJ/mol

O=c1cc(-c2ccc([N+](=O)[O-])cc2)cc[nH]1 + Cl (hydrogen chloride) -> O=[N+]([O-])c1ccc(Cl)cc1 + O=c1cccc[nH]1 (2-pyridone); broken C-C in O=c1cc(-c2ccc([N+](=O)[O-])cc2)cc[nH]1 488.3, Cl-H in Cl (hydrogen chloride) 431.1; formed C-Cl in O=[N+]([O-])c1ccc(Cl)cc1 404.5, C-H in O=c1cccc[nH]1 (2-pyridone) 464.7; ΔH 919.4 - 869.2 = 50.2 kJ/mol

CC(=O)COC(=O)NC[N+](=O)[O-] + C (methane) -> CC(C)=O (acetone) + COC(=O)NC[N+](=O)[O-]; broken C-C in CC(=O)COC(=O)NC[N+](=O)[O-] 344.7, C-H in C (methane) 438.0; formed C-C in CC(C)=O (acetone) 352.2, C-H in COC(=O)NC[N+](=O)[O-] 418.9; ΔH 782.7 - 771.1 = 11.6 kJ/mol